Bonds broken and formed, computed (gas phase, 298.15 K, bond dissociation enthalpies in kJ/mol, ±2 kJ/mol):

CC(=O)c1ccon1 + CCl → C + O=C(CCl)c1ccon1; broken H-C in CC(=O)c1ccon1 401.1, C-Cl in CCl 349.7; formed H-C in C 438.0, C-Cl in O=C(CCl)c1ccon1 309.8; ΔH 750.8 - 747.8 = 3.0 kJ/mol